## Enthalpies of homolysis of O=C(O)CC1=CC1F, computed (isolated molecules, 298.15 K, ±1.9 kJ/mol)

| bond | radicals formed | enthalpy of homolysis (kJ/mol) |
| --- | --- | --- |
| C-F | O=C(O)CC1=C[CH]1 + fluorine atom, [F] | 498 |
| O-H | [O]C(=O)CC1=CC1F + hydrogen atom, [H] | 463 |
| C-O | O=[C]CC1=CC1F + hydroxyl radical, [OH] | 458 |
| C-H | O=C(O)CC1=[C]C1F + hydrogen atom, [H] | 457 |
| C-H | O=C(O)CC1=C[C]1F + hydrogen atom, [H] | 437 |
| C-C | [CH2]C(=O)O + FC1[C]=C1 | 406 |
| C-H | O=C(O)[CH]C1=CC1F + hydrogen atom, [H] | 360 |
| C-C | O=[C]O + [CH2]C1=CC1F | 335 |